Reaction thermochemistry (calculated, isolated molecules, 298.15 K, machine-learned potential, ±3 kJ/mol):

| reaction | reaction enthalpy (kJ/mol) | ΔG (kJ/mol) | log10 K |
| --- | --- | --- | --- |
| C#Cc1ccnc(C(=O)OC)c1 + ClCl -> C#Cc1ccnc(C(=O)OCCl)c1 + Cl | -116.7 | -113.2 | 19.8 |
| C#Cc1ccnc(C(=O)OC)c1 + O[N+](=O)[O-] -> C#Cc1cc(C(=O)OC)ncc1[N+](=O)[O-] + O | -95.6 | -90.2 | 15.8 |
| C#Cc1ccnc(C(=O)OC)c1 + ClCl -> C#Cc1cc(C(=O)OC)ncc1Cl + Cl | -115.3 | -113.2 | 19.8 |
| C#Cc1ccnc(C(C)(C)C)c1 + ClCl -> C#Cc1ccnc(C(C)(C)CCl)c1 + Cl | -122.5 | -119.6 | 20.9 |
| C#Cc1ccnc(C(C)(C)C)c1 + O[N+](=O)[O-] -> C#Cc1cc(C(C)(C)C)ncc1[N+](=O)[O-] + O | -102.1 | -96.5 | 16.9 |
| C#Cc1ccnc(C(C)(C)C)c1 + O[N+](=O)[O-] -> C#Cc1cc([N+](=O)[O-])nc(C(C)(C)C)c1 + O | -121.3 | -115.6 | 20.2 |
| C#Cc1ccnc(C(F)(F)F)c1 + ClCl -> C#Cc1cc(C(F)(F)F)ncc1Cl + Cl | -113.4 | -111.3 | 19.5 |
| C#Cc1ccnc(C(F)(F)F)c1 + ClCl -> C#Cc1ccnc(C(F)(F)F)c1Cl + Cl | -98.7 | -96.0 | 16.8 |
| C#Cc1ccnc(C(F)(F)F)c1 + [H][H] -> C=Cc1ccnc(C(F)(F)F)c1 | -177.0 | -140.6 | 24.6 |